## Electron affinities of radicals (computed, gas phase, 298.15 K, ±0.6 kcal/mol)

| radical | anion | electron affinity (kcal/mol) |
| --- | --- | --- |
| [CH2]C(=O)c1ccccc1[N+](=O)[O-] | [CH2-]C(=O)c1ccccc1[N+](=O)[O-] | 54.8 |
| [CH2]C(=O)c1ccccc1S(C)(=O)=O | [CH2-]C(=O)c1ccccc1S(C)(=O)=O | 57.7 |
| [CH2]S(=O)(=O)c1ccccc1C(C)=O | [CH2-]S(=O)(=O)c1ccccc1C(C)=O | 57.8 |